Reaction thermochemistry, computed (gas phase, 298.15 K, from a machine-learned potential, ±2 kJ/mol)

reaction	type	reaction enthalpy (kJ/mol)	Gibbs energy of reaction (kJ/mol)
C=C(C)CC=S + Br → CC(C)(Br)CC=S	addition of hydrogen bromide to the C=C bond	-79	-31